Computed vibrations of C[Si](C)(C)[C@H]1CC[C@H]1C(=O)O, C8H16O2Si (isolated molecules, harmonic)

Harmonic vibrations (cm^-1): 52, 59, 97, 125, 143, 149, 154, 178, 192, 203, 213, 218, 249, 311, 356, 429, 559, 598, 634, 658, 675, 683, 701, 702, 759, 768, 775, 802, 860, 868, 873, 901, 948, 952, 1006, 1020, 1063, 1083, 1159, 1195, 1217, 1243, 1262, 1274, 1287, 1288, 1294, 1299, 1314, 1431, 1457, 1461, 1464, 1470, 1473, 1480, 1496, 1513, 1804, 3026, 3027, 3029, 3046, 3057, 3081, 3088, 3104, 3106, 3108, 3109, 3110, 3120, 3125, 3144, 3764
Zero-point energy: 142.9 kcal/mol
Entropy at 298.15 K (vibrations below 60 cm^-1 counted as 60): 488.6 J/(mol K)
Rotational constants (GHz): 1.249, 0.799, 0.653